Distorted molecules, calculated positions (Å), displacements from the relaxed shape (Å), forces (eV/Å, ±0.009) and work on the way back, half of force times distance (eV). Atoms in the order of the SMILES, hydrogens last

## CCC(=O)CCC(C)=O

C1: at (-1.38, 1.73, 2.60); moved by (-0.26, 0.04, -0.03); force (17.68, 0.77, 11.16); work (2.45)
C2: at (-0.15, 1.78, 1.72); moved by (-0.17, 0.19, 0.09); force (6.45, -3.79, -2.80); work (1.03)
C3: at (0.10, 0.13, 0.94); moved by (0.03, -0.13, 0.02); force (-1.87, 10.31, 4.05); work (0.66)
O4: at (-0.88, -0.46, 0.99); moved by (-0.07, 0.10, -0.03); force (-4.54, -5.36, -0.14); work (0.11)
C5: at (1.19, 0.12, 0.14); moved by (-0.11, 0.12, 0.08); force (5.26, -2.02, -2.06); work (0.49)
C6: at (1.01, -0.91, -0.80); moved by (-0.03, 0.19, 0.14); force (1.03, -9.10, -4.60); work (1.20)
C7: at (-0.06, -0.67, -1.92); moved by (-0.03, 0.04, 0.01); force (4.16, -0.60, 2.34); work (0.06)
C8: at (-0.45, -1.77, -2.68); moved by (0.23, 0.06, 0.01); force (-5.65, -2.13, 1.90); work (0.70)
O9: at (-0.44, 0.42, -2.15); moved by (-0.09, -0.02, -0.06); force (-1.10, 3.06, -0.07); work (-0.02)
H10: at (-0.90, 0.99, 3.46); moved by (0.12, 0.05, 0.05); force (-2.30, 1.17, -2.12); work (0.16)
H11: at (-1.15, 2.59, 3.06); moved by (-0.01, -0.09, -0.03); force (-1.60, 3.74, 1.85); work (0.19)
H12: at (-2.00, 1.49, 2.08); moved by (0.07, -0.03, -0.05); force (-13.94, -4.76, -9.56); work (0.18)
H13: at (1.13, 1.78, 2.02); moved by (0.14, 0.02, -0.09); force (-3.88, 0.73, 0.53); work (0.29)
H14: at (-0.06, 2.34, 0.78); moved by (0.00, -0.01, -0.08); force (-0.85, 0.23, 0.51); work (0.02)
H15: at (1.60, 0.84, -0.54); moved by (0.01, -0.09, -0.10); force (-0.35, 1.99, 1.14); work (0.15)
H16: at (1.98, -0.34, 0.73); moved by (-0.14, -0.08, -0.01); force (0.88, 0.77, 0.70); work (0.10)
H17: at (2.05, -1.45, -1.40); moved by (0.10, -0.12, 0.11); force (-2.44, 2.50, 1.20); work (0.21)
H18: at (0.88, -2.08, -0.36); moved by (0.13, -0.06, 0.08); force (-0.60, 3.15, -0.57); work (0.16)
H19: at (-1.15, -2.40, -1.98); moved by (0.20, -0.04, 0.03); force (0.94, 1.24, -0.74); work (-0.06)
H20: at (0.00, -2.55, -3.06); moved by (-0.06, 0.00, -0.02); force (3.96, -3.08, -1.33); work (0.11)
H21: at (-1.12, -1.53, -3.43); moved by (0.14, -0.09, 0.09); force (-1.23, 1.19, -1.39); work (0.20)

Sum of the work: 8.38 eV. Energy above the relaxed shape: 8.77 eV

## C=CC[C@@H]1C=C1c1ccc(C)cc1

C1: at (0.00, 0.33, -3.59); moved by (-0.01, 0.00, -0.02); force (-0.04, 0.34, -0.07); work (0.00)
C2: at (1.05, -0.44, -3.27); moved by (0.01, 0.01, -0.01); force (-1.33, -0.84, 0.43); work (0.01)
C3: at (0.92, -1.78, -2.58); moved by (-0.01, 0.00, 0.00); force (0.98, 0.13, -0.65); work (0.00)
C4: at (1.60, -1.78, -1.22); moved by (-0.01, 0.01, 0.00); force (-1.16, -0.75, 0.35); work (0.00)
C5: at (1.16, -2.75, -0.12); moved by (-0.04, 0.00, 0.02); force (0.38, -0.26, -0.25); work (0.01)
C6: at (0.85, -1.49, 0.05); moved by (0.00, 0.02, 0.01); force (0.30, -0.77, -0.32); work (0.01)
C7: at (0.21, -0.46, 0.81); moved by (0.02, 0.02, 0.01); force (0.05, 0.08, -0.72); work (0.00)
C8: at (0.15, 0.82, 0.30); moved by (-0.01, -0.01, -0.03); force (-1.00, 0.57, 2.20); work (0.03)
C9: at (-0.51, 1.81, 1.06); moved by (-0.03, -0.02, 0.00); force (0.38, 0.57, -0.82); work (0.01)
C10: at (-1.10, 1.55, 2.28); moved by (-0.01, 0.01, 0.00); force (-0.36, -1.00, 0.68); work (0.00)
C11: at (-1.77, 2.64, 3.09); moved by (-0.02, 0.01, 0.01); force (1.41, -0.97, 0.34); work (0.02)
C12: at (-1.04, 0.21, 2.76); moved by (0.01, -0.02, 0.01); force (-0.11, 1.73, -0.63); work (0.02)
C13: at (-0.41, -0.75, 2.00); moved by (0.01, 0.02, -0.03); force (-0.35, -1.84, 1.51); work (0.04)
H14: at (0.15, 1.30, -4.07); moved by (0.00, 0.01, -0.02); force (-0.16, -0.45, 0.20); work (0.00)
H15: at (-1.02, 0.01, -3.36); moved by (-0.01, -0.02, -0.01); force (0.29, 0.14, -0.12); work (0.00)
H16: at (2.02, -0.11, -3.49); moved by (-0.03, 0.00, -0.01); force (1.17, 0.42, -0.27); work (0.02)
H17: at (-0.12, -2.03, -2.46); moved by (0.00, 0.01, -0.01); force (-0.58, -0.21, 0.05); work (0.00)
H18: at (1.39, -2.57, -3.23); moved by (0.01, -0.02, -0.02); force (-0.38, 0.54, 0.51); work (0.01)
H19: at (2.63, -1.54, -1.27); moved by (-0.03, -0.05, -0.01); force (1.05, 0.37, 0.01); work (0.03)
H20: at (1.23, -3.79, 0.20); moved by (0.02, -0.01, 0.01); force (-0.21, 0.78, -0.13); work (0.01)
H21: at (0.62, 1.07, -0.59); moved by (0.00, 0.02, 0.04); force (0.71, 0.33, -1.61); work (0.03)
H22: at (-0.53, 2.83, 0.68); moved by (-0.03, -0.01, 0.01); force (-0.01, -0.17, -0.03); work (0.00)
H23: at (-2.08, 3.44, 2.46); moved by (0.00, 0.00, 0.02); force (-0.41, 0.91, -0.66); work (0.01)
H24: at (-2.60, 2.28, 3.67); moved by (0.01, 0.04, 0.04); force (-0.50, -0.29, 0.13); work (0.01)
H25: at (-1.05, 3.03, 3.81); moved by (0.00, -0.02, 0.00); force (-0.08, 0.10, -0.07); work (0.00)
H26: at (-1.52, 0.02, 3.70); moved by (0.00, 0.03, 0.01); force (-0.11, -0.48, 0.35); work (0.01)
H27: at (-0.40, -1.80, 2.38); moved by (0.00, -0.01, -0.02); force (0.07, 0.99, -0.40); work (0.00)

Sum of the work: 0.28 eV. Energy above the relaxed shape: 0.28 eV

## COOc1cccc(COC(C)=O)c1

C1: at (-2.50, -0.91, -2.24); moved by (0.00, 0.00, 0.00); force (0.03, 0.02, -0.01); work (0.00)
O2: at (-1.56, -1.98, -2.21); moved by (0.00, 0.00, 0.00); force (0.00, 0.00, 0.00); work (0.00)
O3: at (-0.34, -1.46, -2.78); moved by (0.00, 0.00, 0.00); force (0.00, 0.00, 0.00); work (0.00)
C4: at (0.51, -1.02, -1.79); moved by (0.00, 0.00, 0.00); force (0.01, 0.01, -0.01); work (0.00)
C5: at (1.71, -0.49, -2.26); moved by (0.00, 0.00, 0.00); force (0.00, -0.01, 0.00); work (0.00)
C6: at (2.63, 0.00, -1.34); moved by (0.00, 0.00, 0.00); force (0.01, 0.00, -0.01); work (0.00)
C7: at (2.35, -0.03, 0.02); moved by (0.00, 0.00, 0.00); force (0.00, 0.00, 0.04); work (0.00)
C8: at (1.15, -0.57, 0.47); moved by (0.00, 0.00, 0.00); force (0.00, 0.04, 0.00); work (0.00)
C9: at (0.83, -0.57, 1.94); moved by (0.00, 0.00, 0.00); force (0.07, -0.19, -0.06); work (0.00)
O10: at (0.46, 0.75, 2.40); moved by (0.00, 0.00, 0.00); force (-0.96, 0.03, -0.28); work (0.00)
C11: at (-0.81, 1.12, 2.15); moved by (0.00, 0.00, 0.00); force (-3.25, -3.40, -2.29); work (0.00)
C12: at (-1.05, 2.52, 2.62); moved by (0.00, 0.00, 0.00); force (-0.25, -0.25, -0.22); work (0.00)
O13: at (-1.70, 0.33, 1.58); moved by (-0.08, -0.07, -0.05); force (4.37, 3.79, 2.79); work (0.38)
C14: at (0.22, -1.07, -0.43); moved by (0.00, 0.00, 0.00); force (-0.04, -0.04, 0.01); work (0.00)
H15: at (-2.18, -0.09, -1.59); moved by (0.00, 0.00, 0.00); force (0.00, 0.00, 0.01); work (0.00)
H16: at (-3.42, -1.34, -1.87); moved by (0.00, 0.00, 0.00); force (-0.01, 0.00, 0.01); work (0.00)
H17: at (-2.63, -0.55, -3.26); moved by (0.00, 0.00, 0.00); force (-0.01, -0.01, 0.00); work (0.00)
H18: at (1.90, -0.48, -3.32); moved by (0.00, 0.00, 0.00); force (0.00, 0.01, 0.00); work (0.00)
H19: at (3.56, 0.40, -1.70); moved by (0.00, 0.00, 0.00); force (0.01, 0.00, 0.00); work (0.00)
H20: at (3.07, 0.35, 0.73); moved by (0.00, 0.00, 0.00); force (0.00, -0.01, -0.01); work (0.00)
H21: at (0.03, -1.26, 2.17); moved by (0.00, 0.00, 0.00); force (-0.01, 0.05, 0.00); work (0.00)
H22: at (1.71, -0.82, 2.53); moved by (0.00, 0.00, 0.00); force (0.00, 0.02, 0.00); work (0.00)
H23: at (-0.82, 2.60, 3.68); moved by (0.00, 0.00, 0.00); force (0.01, -0.04, 0.04); work (0.00)
H24: at (-0.40, 3.20, 2.08); moved by (0.00, 0.00, 0.00); force (0.00, -0.04, -0.02); work (0.00)
H25: at (-2.09, 2.78, 2.44); moved by (0.00, 0.00, 0.00); force (0.01, 0.01, 0.01); work (0.00)
H26: at (-0.72, -1.47, -0.08); moved by (0.00, 0.00, 0.00); force (0.01, 0.02, 0.00); work (0.00)

Sum of the work: 0.38 eV. Energy above the relaxed shape: 0.44 eV

## COC(=O)C[C@@H](CO)[S@@](C)=O

C1: at (1.24, -1.88, 3.16); moved by (-0.15, -0.06, -0.05); force (4.39, 8.03, 4.51); work (0.68)
O2: at (0.27, -1.02, 2.62); moved by (-0.04, 0.05, -0.02); force (0.08, -2.21, -0.09); work (0.06)
C3: at (0.42, -0.98, 1.33); moved by (0.06, -0.04, 0.02); force (0.67, 1.75, -6.68); work (0.08)
O4: at (1.42, -1.34, 0.54); moved by (0.18, 0.05, -0.09); force (-4.73, 1.11, 4.78); work (0.61)
C5: at (-0.89, -0.06, 0.71); moved by (-0.07, 0.10, -0.08); force (3.03, -3.62, 0.80); work (0.32)
C6: at (-0.51, 0.11, -0.74); moved by (0.15, -0.03, -0.05); force (-3.71, 3.25, -0.84); work (0.31)
C7: at (-1.97, 0.84, -1.38); moved by (-0.04, 0.12, -0.07); force (1.93, -5.62, -2.04); work (0.30)
O8: at (-2.50, 1.78, -0.63); moved by (-0.09, -0.06, -0.03); force (0.71, 5.86, 1.04); work (0.22)
S9: at (0.75, 1.47, -1.04); moved by (0.02, 0.15, -0.13); force (11.42, -23.60, 9.01); work (2.24)
C10: at (1.46, 0.51, -2.40); moved by (0.08, -0.09, 0.02); force (-2.73, 12.28, -1.92); work (0.68)
O11: at (0.20, 2.56, -1.33); moved by (0.07, -0.07, -0.02); force (-11.03, 20.65, -7.14); work (1.04)
H12: at (1.23, -1.80, 4.26); moved by (0.03, 0.04, -0.01); force (-0.75, -0.36, -0.73); work (0.01)
H13: at (2.28, -1.25, 2.96); moved by (-0.06, 0.07, -0.03); force (-2.09, -1.62, 0.43); work (0.00)
H14: at (1.50, -2.76, 2.85); moved by (0.08, 0.06, 0.05); force (-0.01, -5.39, -2.61); work (0.23)
H15: at (-0.87, 0.75, 1.37); moved by (0.06, -0.01, 0.00); force (0.03, 1.56, 0.28); work (0.01)
H16: at (-1.84, -0.59, 0.93); moved by (-0.12, 0.15, -0.04); force (0.68, 0.05, -0.48); work (0.03)
H17: at (-0.43, -0.86, -1.24); moved by (-0.05, -0.08, -0.03); force (0.52, 0.32, -0.04); work (0.03)
H18: at (-1.88, 0.96, -2.54); moved by (-0.14, -0.01, -0.18); force (-0.13, 0.32, 1.99); work (0.17)
H19: at (-2.63, -0.09, -1.19); moved by (0.08, -0.05, 0.09); force (0.57, 1.25, -0.74); work (0.04)
H20: at (-1.99, 2.71, -0.74); moved by (-0.24, 0.18, 0.01); force (-1.59, -3.36, 0.22); work (0.11)
H21: at (0.71, 0.55, -3.12); moved by (0.12, 0.00, 0.05); force (-1.11, -0.56, -1.38); work (0.10)
H22: at (1.88, -0.31, -2.29); moved by (0.11, 0.08, -0.10); force (4.12, -7.64, 1.73); work (0.17)
H23: at (2.12, 1.44, -2.70); moved by (-0.06, 0.18, 0.06); force (-0.30, -2.44, -0.09); work (0.21)

Sum of the work: 7.65 eV. Energy above the relaxed shape: 7.19 eV